Interaction energies of NC(=O)C=S and water (O), O···H, calculated (isolated molecules, molecules kept rigid in the shapes that they have in contact, zero with the same shapes far apart, ±0.4 kJ/mol):

distance (Å),interaction energy (kJ/mol)
1.51,-16.1
1.71,-37.2
1.91,-41.9
2.11,-39.4
2.31,-34.1
2.61,-25.7
2.91,-18.7
3.41,-10.8
3.91,-6.5
4.91,-2.7
5.91,-1.4
7.91,-0.5